## Computed geometry (gas phase, Å, at the energy minimum)

19
C6H11NO
H 1.6128 -1.9713 0.2304
C 0.0235 1.6378 0.0570
C 0.8647 -0.4658 -1.0882
N -1.1307 -0.4696 0.3626
C -0.1687 0.1639 -0.1716
C -1.2957 -1.8864 0.0834
H 0.0199 2.1183 -0.9252
H -1.0124 1.7755 1.9464
H -1.1669 -2.4424 1.0118
H -0.6214 -2.2921 -0.6758
C -1.0136 2.2603 0.9729
H -0.8057 3.3202 1.1082
H -2.3184 -2.0496 -0.2504
H 1.0318 1.7926 0.4548
H 2.6642 -1.6146 -1.1707
O 0.7720 -0.3440 -2.2899
H 2.5539 -0.4920 0.2099
C 2.0023 -1.1899 -0.4220
H -2.0117 2.1492 0.5565

Structure: CC/C(=N/C)C(C)=O

18
C7H8N2O
H 0.1982 -2.1467 1.3463
C -0.4645 -0.6956 -0.8077
N 1.3401 0.6466 2.8574
H 1.2461 -1.3173 3.4567
H 0.3037 1.8958 -0.0850
N -1.3745 -0.2537 -3.0995
H -1.4194 1.0807 -1.5018
C 0.4902 1.1410 0.6646
H 0.1632 0.8072 -2.1815
O -0.7202 -1.8727 -0.9436
C 0.4400 -1.1025 1.4781
C 0.1647 -0.1962 0.4576
H -0.7862 -0.9946 -3.4588
H -2.2445 -0.7071 -2.8522
C 1.0218 -0.6356 2.6471
H 1.3376 2.5390 2.0603
C 1.0726 1.5065 1.8743
C -0.7690 0.3051 -1.9123

Structure: NCC(=O)c1ccncc1